## Conformers, computed (gas phase, atoms numbered as in the SMILES, hydrogens last, ±0.4 kJ/mol)

### OB(O)/C=C/OCc1nc(Cl)ns1

| conformer | shape | relative energy (kJ/mol) |
| --- | --- | --- |
| 1 | H14-O1-B2-O3 0°; O1-B2-O3-H15 0°; O1-B2-C4-C5 0°; C4-C5-O6-C7 -1°; C5-O6-C7-C8 -178° | 0.00 |
| 2 | H14-O1-B2-O3 0°; O1-B2-O3-H15 -1°; O1-B2-C4-C5 180°; C4-C5-O6-C7 -2°; C5-O6-C7-C8 78° | 2.83 |
| 3 | H14-O1-B2-O3 0°; O1-B2-O3-H15 0°; O1-B2-C4-C5 0°; C4-C5-O6-C7 1°; C5-O6-C7-C8 72° | 13.83 |
| 4 | H14-O1-B2-O3 0°; O1-B2-O3-H15 177°; O1-B2-C4-C5 173°; C4-C5-O6-C7 162°; C5-O6-C7-C8 -79° | 17.60 |

### OB(O)/C=C\OCc1nc(Cl)ns1

| conformer | shape | relative energy (kJ/mol) |
| --- | --- | --- |
| 1 | H14-O1-B2-O3 0°; O1-B2-O3-H15 -179°; O1-B2-C4-C5 -179°; C4-C5-O6-C7 167°; C5-O6-C7-C8 -82° | 0.00 |
| 2 | H14-O1-B2-O3 -179°; O1-B2-O3-H15 0°; O1-B2-C4-C5 1°; C4-C5-O6-C7 163°; C5-O6-C7-C8 -70° | 5.07 |
| 3 | H14-O1-B2-O3 -179°; O1-B2-O3-H15 -180°; O1-B2-C4-C5 2°; C4-C5-O6-C7 167°; C5-O6-C7-C8 -82° | 10.65 |
| 4 | H14-O1-B2-O3 0°; O1-B2-O3-H15 0°; O1-B2-C4-C5 1°; C4-C5-O6-C7 179°; C5-O6-C7-C8 173° | 23.71 |